# Geometry and vibrations of C=C(C)[C@@H]1C[C@@H]1O, C6H10O (computed, gas phase, Å, at the energy minimum)

17
C=C(C)[C@@H]1C[C@@H]1O
C 0.0118 -1.7038 -0.4568
C -0.1140 -0.4030 -0.7423
C -1.0573 0.0832 -1.8040
C 0.5809 0.6776 -0.0029
C 1.4545 0.4251 1.2054
C 0.0926 1.0070 1.3950
O -0.9217 0.2537 1.9781
H 0.7038 -2.0628 0.2913
H -0.5627 -2.4443 -0.9956
H -0.5124 0.6340 -2.5720
H -1.7887 0.7695 -1.3750
H -1.5848 -0.7413 -2.2779
H 0.8414 1.5347 -0.6101
H 2.3192 1.0579 1.3352
H 1.5834 -0.5977 1.5268
H 0.0012 2.0479 1.6642
H -1.0472 -0.5373 1.4407

Vibrational wavenumbers, cm⁻¹: 38, 163, 190, 253, 340, 374, 414, 437, 505, 612, 724, 765, 802, 845, 908, 943, 974, 1007, 1039, 1067, 1075, 1104, 1126, 1145, 1233, 1258, 1342, 1406, 1424, 1437, 1452, 1488, 1496, 1502, 1696, 3033, 3096, 3132, 3147, 3152, 3158, 3197, 3238, 3242, 3744
Zero-point energy: 387 kJ/mol
Entropy at 298.15 K (vibrations below 60 cm^-1 counted as 60): 355.8 J/(mol K)
Rotational constants (GHz): 4.047, 1.978, 1.942